Calculated proton affinity by substituent (isolated molecules, 298.15 K, ±0.5 kcal/mol):

| substituent | molecule | product | proton affinity (kcal/mol) |
| --- | --- | --- | --- |
| hydroxy | NC(=O)c1ccnc(O)n1 | NC(=O)c1cc[nH+]c(O)n1 | 211.0 |
| vinyl | C=Cc1nccc(C(N)=O)n1 | C=Cc1nc(C(N)=O)cc[nH+]1 | 215.0 |
| H | NC(=O)c1ccncn1 | NC(=O)c1cc[nH+]cn1 | 209.7 |
| carbamoyl | NC(=O)c1ccnc(C(N)=O)n1 | NC(=O)c1cc[nH+]c(C(N)=O)n1 | 214.7 |
| fluoro | NC(=O)c1ccnc(F)n1 | NC(=O)c1cc[nH+]c(F)n1 | 201.2 |
| acetyl | CC(=O)c1nccc(C(N)=O)n1 | CC(=O)c1nc(C(N)=O)cc[nH+]1 | 214.3 |
| amino | NC(=O)c1ccnc(N)n1 | NC(=O)c1cc[nH+]c(N)n1 | 215.9 |
| methylsulfonyl | CS(=O)(=O)c1nccc(C(N)=O)n1 | CS(=O)(=O)c1nc(C(N)=O)cc[nH+]1 | 206.6 |
| trimethylsilyl | C[Si](C)(C)c1nccc(C(N)=O)n1 | C[Si](C)(C)c1nc(C(N)=O)cc[nH+]1 | 221.7 |
| mercapto | NC(=O)c1ccnc(S)n1 | NC(=O)c1cc[nH+]c(S)n1 | 210.1 |
| propargyl | C#CCc1nccc(C(N)=O)n1 | C#CCc1nc(C(N)=O)cc[nH+]1 | 218.0 |
| dimethylamino | CN(C)c1nccc(C(N)=O)n1 | CN(C)c1nc(C(N)=O)cc[nH+]1 | 222.5 |